**Reaction thermochemistry, calculated (gas phase, 298.15 K, machine-learned potential, ±0.02 eV)**

| reaction | type | ΔH (eV) | ΔG (eV) | log10 K |
| --- | --- | --- | --- | --- |
| CNCC(N)=O + chlorine, ClCl -> NC(=O)CNCCl + hydrogen chloride, Cl | chlorination of a saturated carbon | -1.416 | -1.395 | 23.6 |
| CNCC(N)=O + methane, C -> acetamide, CC(N)=O + dimethylamine, CNC | exchange of groups with methane | 0.267 | 0.125 | -2.1 |
| CNCC(N)=O + chlorine, ClCl -> CNC(Cl)C(N)=O + hydrogen chloride, Cl | chlorination of a saturated carbon | -1.292 | -1.268 | 21.4 |
| CNCC(N)=O + water, O -> CNCC(=O)O + ammonia, N | hydrolysis of the C(=O)-N bond | 0.120 | 0.140 | -2.4 |